Calculated conformers (isolated molecules, atoms numbered as in the SMILES, hydrogens last, from a machine-learned potential, ±0.1 kcal/mol)

C[C@@H]1N[C@]1(/N=N/c1noc(S(C)(=O)=O)c1F)C(N)=O

conformer	shape	energy above the lowest (kcal/mol)
1	N3-C4-N5-N6 12°; N5-N6-C7-N8 -172°; O9-C10-S11-C12 74°; N3-C4-C17-N18 11°; C4-C17-N18-H28 -1°	0.00
2	N3-C4-N5-N6 11°; N5-N6-C7-N8 -174°; O9-C10-S11-C12 -66°; N3-C4-C17-N18 10°; C4-C17-N18-H28 -177°	0.02
3	N3-C4-N5-N6 96°; N5-N6-C7-N8 46°; O9-C10-S11-C12 70°; N3-C4-C17-N18 3°; C4-C17-N18-H28 6°	5.86

C[C@@H]1CN[C@@H](CN)C[C@@H]1[Si](C)(C)C

conformer	shape	energy above the lowest (kcal/mol)
1	N4-C5-C6-N7 -54°; C5-C6-N7-H24 88°; C8-C9-Si10-C11 -86°; C1 on C2 equatorial; C6 on C5 equatorial; Si10 on C9 axial	0.00
2	N4-C5-C6-N7 -60°; C5-C6-N7-H24 45°; C8-C9-Si10-C11 34°; C1 on C2 equatorial; C6 on C5 equatorial; Si10 on C9 axial	0.16
3	N4-C5-C6-N7 62°; C5-C6-N7-H24 -160°; C8-C9-Si10-C11 34°; C1 on C2 equatorial; C6 on C5 equatorial; Si10 on C9 axial	0.47
4	N4-C5-C6-N7 -174°; C5-C6-N7-H24 -62°; C8-C9-Si10-C11 150°; C1 on C2 equatorial; C6 on C5 equatorial; Si10 on C9 axial	0.74
5	N4-C5-C6-N7 -172°; C5-C6-N7-H24 60°; C8-C9-Si10-C11 151°; C1 on C2 equatorial; C6 on C5 equatorial; Si10 on C9 axial	1.39

C[C@@H]1CN[C@@H](CN)C[C@H]1[Si](C)(C)C

conformer	shape	energy above the lowest (kcal/mol)
1	N4-C5-C6-N7 -54°; C5-C6-N7-H24 89°; C8-C9-Si10-C11 83°; C1 on C2 equatorial; C6 on C5 equatorial; Si10 on C9 equatorial	0.00
2	N4-C5-C6-N7 61°; C5-C6-N7-H24 73°; C8-C9-Si10-C11 -36°; C1 on C2 equatorial; C6 on C5 equatorial; Si10 on C9 equatorial	0.30
3	N4-C5-C6-N7 63°; C5-C6-N7-H24 -172°; C8-C9-Si10-C11 83°; C1 on C2 equatorial; C6 on C5 equatorial; Si10 on C9 equatorial	0.31
4	N4-C5-C6-N7 -59°; C5-C6-N7-H24 -52°; C8-C9-Si10-C11 85°; C1 on C2 equatorial; C6 on C5 equatorial; Si10 on C9 equatorial	0.37
5	N4-C5-C6-N7 54°; C5-C6-N7-H24 154°; C8-C9-Si10-C11 -154°; C1 on C2 equatorial; C6 on C5 equatorial; Si10 on C9 equatorial	1.13

C[C@@H]1CN[C@H](CN)C[C@@H]1[Si](C)(C)C

conformer	shape	energy above the lowest (kcal/mol)
1	N4-C5-C6-N7 62°; C5-C6-N7-H24 75°; C8-C9-Si10-C11 -48°; C1 on C2 axial; C6 on C5 equatorial; Si10 on C9 equatorial	0.00
2	N4-C5-C6-N7 54°; C5-C6-N7-H24 -89°; C8-C9-Si10-C11 -45°; C1 on C2 axial; C6 on C5 equatorial; Si10 on C9 equatorial	0.99
3	N4-C5-C6-N7 60°; C5-C6-N7-H24 -69°; C8-C9-Si10-C11 72°; C1 on C2 axial; C6 on C5 equatorial; Si10 on C9 equatorial	1.34
4	N4-C5-C6-N7 173°; C5-C6-N7-H24 172°; C8-C9-Si10-C11 -46°; C1 on C2 axial; C6 on C5 equatorial; Si10 on C9 equatorial	1.70
5	N4-C5-C6-N7 175°; C5-C6-N7-H24 -55°; C8-C9-Si10-C11 72°; C1 on C2 axial; C6 on C5 equatorial; Si10 on C9 equatorial	1.72

O=C(Br)C(=O)[N+](=O)[O-]

conformer	shape	energy above the lowest (kcal/mol)
1	O1-C2-C4-O5 80°; C2-C4-N6-O7 -175°	0.00
2	O1-C2-C4-O5 180°; C2-C4-N6-O7 -2°	5.14

CC(=O)CC(C)(C)[C@@H]1CCC[C@@H](C[C@H]2CCCN[C@@H]2NO)C1

conformer	shape	energy above the lowest (kcal/mol)
1	C1-C2-C4-C5 -116°; C2-C4-C5-C6 -58°; C4-C5-C8-C9 50°; C11-C12-C13-C14 -160°; C12-C13-C14-C15 169°; hydrogen bond O21-H···O3 1.85 Å	0.00
2	C1-C2-C4-C5 -103°; C2-C4-C5-C6 50°; C4-C5-C8-C9 -70°; C11-C12-C13-C14 173°; C12-C13-C14-C15 66°	1.82
3	C1-C2-C4-C5 72°; C2-C4-C5-C6 -74°; C4-C5-C8-C9 -172°; C11-C12-C13-C14 -153°; C12-C13-C14-C15 -178°	3.00
4	C1-C2-C4-C5 104°; C2-C4-C5-C6 61°; C4-C5-C8-C9 55°; C11-C12-C13-C14 88°; C12-C13-C14-C15 176°	6.02
5	C1-C2-C4-C5 -169°; C2-C4-C5-C6 55°; C4-C5-C8-C9 54°; C11-C12-C13-C14 -58°; C12-C13-C14-C15 176°	6.72